Molecules relaxed and distorted, computed positions (Å). Atoms in the order of the SMILES, hydrogens last

## O=C1OC[C@@H](c2ccncc2)[C@H]1Cl

Relaxed:
atom  x (Å)   y (Å)   z (Å)
O1    -3.667  -1.828  -1.041
C2    -2.577  -1.346  -1.053
O3    -1.774  -1.340  -2.142
C4    -0.527  -0.693  -1.843
C5    -0.388  -0.805  -0.327
C6    0.607   0.108   0.329
C7    1.546   0.828   -0.400
C8    2.461   1.628   0.278
N9    2.500   1.753   1.604
C10   1.593   1.059   2.297
C11   0.643   0.233   1.715
C12   -1.844  -0.665  0.099
Cl13  -2.371  1.039   0.134
H14   -0.587  0.346   -2.167
H15   0.253   -1.211  -2.393
H16   -0.113  -1.841  -0.100
H17   1.583   0.780   -1.479
H18   3.199   2.193   -0.276
H19   1.632   1.170   3.373
H20   -0.062  -0.297  2.342
H21   -2.105  -1.110  1.051

1042 meV higher:
atom  x (Å)   y (Å)   z (Å)
O1    -3.667  -1.828  -1.041
C2    -2.577  -1.346  -1.053
O3    -1.774  -1.340  -2.142
C4    -0.527  -0.693  -1.843
C5    -0.388  -0.805  -0.327
C6    0.607   0.108   0.329
C7    1.546   0.828   -0.400
C8    2.461   1.628   0.278
N9    2.500   1.753   1.604
C10   1.593   1.059   2.297
C11   0.643   0.233   1.715
C12   -1.844  -0.665  0.099
Cl13  -2.371  1.039   0.134
H14   -0.587  0.346   -2.167
H15   0.253   -1.211  -2.393
H16   -0.113  -1.841  -0.100
H17   1.583   0.780   -1.479
H18   3.199   2.193   -0.276
H19   1.632   1.170   3.373
H20   -0.273  -0.457  2.530
H21   -2.105  -1.110  1.051

## C#C/C=C/[SiH3]

Relaxed:
atom  x (Å)   y (Å)   z (Å)
C1    2.773   -1.444  0.684
C2    1.757   -0.969  0.236
C3    0.566   -0.415  -0.319
C4    -0.331  0.294   0.389
Si5   -1.867  0.995   -0.379
H6    3.662   -1.860  1.088
H7    0.406   -0.596  -1.377
H8    -0.125  0.446   1.443
H9    -1.889  2.465   -0.248
H10   -1.884  0.624   -1.806
H11   -3.070  0.460   0.288

1181 meV higher:
atom  x (Å)   y (Å)   z (Å)
C1    2.711   -1.435  0.725
C2    1.753   -1.021  0.292
C3    0.664   -0.422  -0.243
C4    -0.326  0.364   0.428
Si5   -1.841  0.937   -0.339
H6    3.616   -1.862  1.078
H7    0.383   -0.578  -1.374
H8    -0.080  0.535   1.493
H9    -1.907  2.451   -0.186
H10   -1.978  0.580   -1.619
H11   -3.004  0.434   0.280

## C#CC[C@@H](C=C)O/C=C\CCl

4913 meV higher:
atom  x (Å)   y (Å)   z (Å)
C1    3.202   -2.367  -1.546
C2    2.703   -1.391  -1.207
C3    1.850   -0.267  -0.529
C4    0.441   -0.562  -0.277
C5    0.163   -1.381  0.939
C6    -0.317  -2.693  0.636
O7    -0.105  0.759   -0.066
C8    -1.506  0.688   -0.038
C9    -2.236  1.858   0.360
C10   -1.673  3.066   0.407
Cl11  -1.708  3.635   2.500
H12   3.792   -3.122  -1.856
H13   2.290   0.215   0.361
H14   2.022   0.625   -1.376
H15   0.048   -0.856  -1.181
H16   0.657   -0.952  1.545
H17   -0.460  -3.388  1.446
H18   -0.586  -2.998  -0.361
H19   -1.961  -0.147  -0.123
H20   -3.239  1.719   0.385
H21   -0.665  3.159   0.315
H22   -2.111  4.126   0.012

Relaxed:
atom  x (Å)   y (Å)   z (Å)
C1    3.216   -2.298  -1.482
C2    2.628   -1.327  -1.081
C3    1.884   -0.165  -0.606
C4    0.409   -0.485  -0.371
C5    0.203   -1.456  0.746
C6    -0.346  -2.657  0.580
O7    -0.187  0.781   -0.066
C8    -1.543  0.771   0.010
C9    -2.243  1.871   0.292
C10   -1.616  3.189   0.559
Cl11  -1.793  3.652   2.293
H12   3.748   -3.148  -1.832
H13   2.315   0.204   0.326
H14   1.946   0.642   -1.336
H15   -0.029  -0.878  -1.293
H16   0.539   -1.128  1.723
H17   -0.465  -3.342  1.407
H18   -0.682  -2.988  -0.393
H19   -2.024  -0.182  -0.172
H20   -3.318  1.787   0.345
H21   -0.552  3.173   0.354
H22   -2.088  3.988   -0.002

## C[Si](C)(C)/C(CS(C)(=O)=O)=N\O

Relaxed:
atom  x (Å)   y (Å)   z (Å)
C1    1.552   1.124   1.378
Si2   1.158   0.700   -0.388
C3    1.508   2.123   -1.543
C4    2.119   -0.793  -0.957
C5    -0.698  0.254   -0.516
C6    -1.174  -1.141  -0.822
S7    -1.202  -2.175  0.634
C8    -2.513  -1.503  1.605
O9    0.027   -1.969  1.349
O10   -1.575  -3.494  0.219
N11   -1.673  1.069   -0.334
O12   -1.216  2.354   -0.001
H13   0.959   1.971   1.717
H14   1.349   0.268   2.021
H15   2.607   1.385   1.477
H16   0.992   3.027   -1.229
H17   2.581   2.323   -1.564
H18   1.196   1.889   -2.562
H19   3.187   -0.570  -0.919
H20   1.882   -1.061  -1.988
H21   1.931   -1.655  -0.317
H22   -0.504  -1.673  -1.497
H23   -2.183  -1.146  -1.233
H24   -2.516  -2.083  2.524
H25   -2.309  -0.456  1.809
H26   -3.450  -1.626  1.070
H27   -2.033  2.855   0.067

10033 meV higher:
atom  x (Å)   y (Å)   z (Å)
C1    1.383   1.167   1.346
Si2   1.170   0.872   -0.362
C3    1.538   2.278   -1.506
C4    2.135   -0.709  -1.027
C5    -0.658  0.287   -0.505
C6    -1.282  -1.060  -0.873
S7    -1.168  -2.145  0.644
C8    -2.367  -1.393  1.619
O9    -0.007  -1.937  1.106
O10   -1.484  -3.392  0.267
N11   -1.663  1.044   -0.387
O12   -1.183  2.357   0.025
H13   1.234   1.935   1.539
H14   1.395   0.222   2.036
H15   2.685   1.331   1.488
H16   0.727   2.973   -1.089
H17   2.603   2.318   -1.666
H18   1.096   2.040   -2.651
H19   3.224   -0.761  -1.080
H20   1.902   -0.898  -2.193
H21   1.916   -1.522  -0.315
H22   -0.527  -1.885  -1.561
H23   -2.191  -1.114  -1.126
H24   -2.470  -2.156  2.473
H25   -2.458  -0.471  1.784
H26   -3.322  -1.530  1.085
H27   -2.262  2.884   -0.037

## N#Cc1ccc(-c2ccc(O)cc2)cc1

Relaxed:
atom  x (Å)   y (Å)   z (Å)
N1    4.935   3.317   1.327
C2    3.995   2.689   1.074
C3    2.832   1.914   0.757
C4    2.077   1.334   1.778
C5    0.951   0.589   1.463
C6    0.559   0.402   0.134
C7    -0.638  -0.397  -0.194
C8    -1.494  -0.019  -1.235
C9    -2.619  -0.765  -1.547
C10   -2.906  -1.917  -0.822
O11   -4.020  -2.615  -1.172
C12   -2.068  -2.311  0.215
C13   -0.946  -1.553  0.523
C14   1.327   0.990   -0.877
C15   2.452   1.739   -0.574
H16   2.368   1.480   2.808
H17   0.355   0.164   2.259
H18   -1.289  0.885   -1.791
H19   -3.286  -0.465  -2.343
H20   -4.105  -3.381  -0.600
H21   -2.285  -3.213  0.774
H22   -0.290  -1.882  1.318
H23   1.051   0.836   -1.912
H24   3.045   2.183   -1.361

3300 meV higher:
atom  x (Å)   y (Å)   z (Å)
N1    5.217   3.507   1.402
C2    3.995   2.689   1.074
C3    2.832   1.914   0.757
C4    2.077   1.334   1.778
C5    0.951   0.589   1.463
C6    0.559   0.402   0.134
C7    -0.638  -0.397  -0.194
C8    -1.494  -0.019  -1.235
C9    -2.619  -0.765  -1.547
C10   -2.906  -1.917  -0.822
O11   -4.020  -2.615  -1.172
C12   -2.068  -2.311  0.215
C13   -0.946  -1.553  0.523
C14   1.327   0.990   -0.877
C15   2.452   1.739   -0.574
H16   2.368   1.480   2.808
H17   0.355   0.164   2.259
H18   -1.289  0.885   -1.791
H19   -3.286  -0.465  -2.343
H20   -4.105  -3.381  -0.600
H21   -2.285  -3.213  0.774
H22   -0.290  -1.882  1.318
H23   1.051   0.836   -1.912
H24   3.045   2.183   -1.361

## CC#C[C@H]1[C@H]2C=CC=C[C@@H]12

461 meV higher:
atom  x (Å)   y (Å)   z (Å)
C1    0.566   -2.237  -2.401
C2    0.881   -1.210  -1.468
C3    1.137   -0.310  -0.688
C4    1.371   0.750   0.258
C5    0.352   1.781   0.537
C6    -1.019  1.748   -0.062
C7    -1.840  0.649   0.236
C8    -1.473  -0.352  1.232
C9    -0.279  -0.209  1.925
C10   0.723   0.791   1.617
H11   1.125   -3.173  -2.175
H12   0.821   -1.977  -3.420
H13   -0.464  -2.510  -2.370
H14   2.381   1.129   0.266
H15   0.711   2.825   0.661
H16   -1.342  2.521   -0.689
H17   -2.788  0.612   -0.171
H18   -2.153  -1.058  1.522
H19   -0.113  -0.901  2.783
H20   1.360   1.132   2.434

Relaxed:
atom  x (Å)   y (Å)   z (Å)
C1    0.588   -2.268  -2.407
C2    0.880   -1.190  -1.467
C3    1.119   -0.301  -0.687
C4    1.381   0.755   0.245
C5    0.336   1.818   0.540
C6    -1.010  1.707   -0.033
C7    -1.815  0.667   0.246
C8    -1.458  -0.312  1.256
C9    -0.309  -0.212  1.949
C10   0.713   0.783   1.609
H11   1.152   -3.165  -2.158
H12   0.843   -1.978  -3.424
H13   -0.472  -2.517  -2.382
H14   2.396   1.126   0.247
H15   0.734   2.817   0.650
H16   -1.347  2.499   -0.688
H17   -2.791  0.603   -0.216
H18   -2.178  -1.077  1.515
H19   -0.118  -0.867  2.788
H20   1.356   1.109   2.415

## CN(C)C(O)(O)CO

Relaxed:
atom  x (Å)   y (Å)   z (Å)
C1    1.152   -1.289  0.904
N2    0.976   0.011   0.273
C3    1.524   0.004   -1.076
C4    -0.365  0.541   0.345
O5    -0.753  0.462   1.681
O6    -0.359  1.879   -0.092
C7    -1.411  -0.141  -0.536
O8    -2.697  0.382   -0.240
H9    0.637   -2.098  0.368
H10   2.217   -1.521  0.907
H11   0.797   -1.259  1.926
H12   1.324   0.953   -1.563
H13   1.121   -0.808  -1.696
H14   2.603   -0.134  -1.012
H15   -1.713  0.562   1.679
H16   0.229   2.346   0.510
H17   -1.447  -1.203  -0.307
H18   -1.159  -0.003  -1.587
H19   -2.675  1.313   -0.481

10584 meV higher:
atom  x (Å)   y (Å)   z (Å)
C1    1.377   -1.197  0.789
N2    0.958   0.038   0.154
C3    1.423   -0.138  -1.212
C4    -0.250  0.448   0.232
O5    -0.597  0.506   1.590
O6    -0.229  1.872   -0.289
C7    -1.577  -0.141  -0.500
O8    -2.695  0.237   -0.254
H9    0.758   -2.112  0.487
H10   2.092   -1.449  0.888
H11   0.703   -1.097  1.955
H12   1.440   0.959   -1.609
H13   1.063   -0.812  -1.631
H14   2.574   -0.085  -0.986
H15   -1.651  0.515   1.808
H16   0.269   2.230   0.339
H17   -1.427  -1.079  -0.283
H18   -1.162  -0.139  -1.603
H19   -2.581  1.386   -0.496